## Geometry of FC(F)(F)Oc1ncc2nccnc2n1, C7H3F3N4O (computed, gas phase, Å, at the energy minimum)

Rotational constants (GHz): 1.638, 0.358, 0.310

18
C7H3F3N4O
N -0.5950 -1.1792 2.4237
H -2.2174 0.8551 1.9530
C -0.5512 1.1653 -0.8069
F 0.1197 0.7708 -3.5351
H 1.9582 -3.1271 1.4564
C -1.4878 0.6728 1.1737
C 0.2326 1.9261 -2.9027
C 0.3044 -2.1322 2.4470
F 1.4911 2.0930 -2.5332
C 1.2345 -2.3244 1.3904
C -0.5671 -0.3933 1.3183
O -0.6377 2.0339 -1.8526
H 0.3219 -2.7855 3.3092
C 0.3523 -0.5804 0.2730
N -1.4910 1.4540 0.1250
N 1.2741 -1.5743 0.3150
N 0.3483 0.2300 -0.8141
F -0.0900 2.8953 -3.7401